## Calculated tautomers (gas phase, 298.15 K, ±0.02 eV)

| tautomer A | tautomer B | ΔH (A to B) (eV) | ΔG (A to B) (eV) |
| --- | --- | --- | --- |
| O=CC(O)C(=O)OCC(F)(F)F | O=C(OCC(F)(F)F)C(O)=CO | -0.135 | -0.118 |
| O=CC(O)C(=O)OCC(F)(F)F | O=CC(O)=C(O)OCC(F)(F)F | 0.560 | 0.583 |
| O=CC(O)C(=O)OCC(F)(F)F | O=C(CO)C(=O)OCC(F)(F)F | 0.045 | 0.027 |
| O=CC(O)C(=O)OCC(F)(F)F | O=CC(=O)C(O)OCC(F)(F)F | 0.727 | 0.711 |